## Computed geometry of NC(=O)c1ncsn1, C3H3N3OS (isolated molecules, Å, at the energy minimum)

Rotational constants (GHz): 4.625, 1.274, 0.999

11
NC(=O)c1ncsn1 C3H3N3OS
O -1.287 -2.136 -0.235
H -0.897 -1.237 -2.562
S 0.590 0.725 2.571
N 0.557 0.937 0.075
N -0.168 -0.480 1.760
C 0.990 1.559 1.141
N -0.508 -0.696 -1.813
C -0.697 -1.125 -0.543
H 1.534 2.489 1.114
H -0.028 0.167 -1.988
C -0.087 -0.203 0.479